**Enthalpies of homolysis of O=C(CS)c1cccc(C(F)(F)F)c1, computed (gas phase, 298.15 K, ±2 kJ/mol)**

bond	radicals formed	enthalpy of homolysis (kJ/mol)
C-C	O=[C]c1cccc(C(F)(F)F)c1 + [CH2]S	324
C-S	[CH2]C(=O)c1cccc(C(F)(F)F)c1 + [SH] (sulfanyl radical)	284
C-C	O=[C]CS + FC(F)(F)c1c[c]ccc1	409
C-C	O=C(CS)c1c[c]ccc1 + F[C](F)F	460
C-F	O=C(CS)c1cccc([C](F)F)c1 + [F] (fluorine atom)	499
C-H	O=C([CH]S)c1cccc(C(F)(F)F)c1 + [H] (hydrogen atom)	338
S-H	O=C(C[S])c1cccc(C(F)(F)F)c1 + [H] (hydrogen atom)	366
C-H	O=C(CS)c1[c]ccc(C(F)(F)F)c1 + [H] (hydrogen atom)	469
C-H	O=C(CS)c1c[c]cc(C(F)(F)F)c1 + [H] (hydrogen atom)	475
C-H	O=C(CS)c1cc[c]c(C(F)(F)F)c1 + [H] (hydrogen atom)	478
C-H	O=C(CS)c1[c]c(C(F)(F)F)ccc1 + [H] (hydrogen atom)	472